Computed electron affinities of radicals (gas phase, 298.15 K, from a machine-learned potential, ±0.02 eV):

radical,anion,electron affinity (eV)
CC1CCCC(N(C)C)[N]1,CC1CCCC(N(C)C)[N-]1,1.084
N[CH]S(=O)(=O)NCCc1ccccc1,N[CH-]S(=O)(=O)NCCc1ccccc1,1.580
C#Cc1cccc([NH])c1,C#Cc1cccc([NH-])c1,1.873
[CH2]C(=O)c1ccc2cccc(S)c2c1,[CH2-]C(=O)c1ccc2cccc(S)c2c1,2.287
O=C1C=CC=C[C]1O,O=c1cccc[c-]1O,2.334
[CH2]C(=O)Oc1cccc(NC(=O)CC=O)c1,[CH2-]C(=O)Oc1cccc(NC(=O)CC=O)c1,2.385
COC(=O)NCC[O],COC(=O)NCC[O-],2.430
[O]C1C=CC=CC1=O,O=C1C=CC=CC1[O-],2.491
CC(=O)c1ccc2cccc([S])c2c1,CC(=O)c1ccc2cccc([S-])c2c1,2.785
COC(=O)[N]CCO,COC(=O)[N-]CCO,2.967
[C]#Cc1cccc(N)c1,[C-]#Cc1cccc(N)c1,3.111
NCS(=O)(=O)[N]CCc1ccccc1,NCS(=O)(=O)[N-]CCc1ccccc1,3.154
CC(=O)Oc1cccc(NC(=O)[CH]C=O)c1,CC(=O)Oc1cccc(NC(=O)[CH-]C=O)c1,3.293
CC(=O)Oc1cccc([N]C(=O)CC=O)c1,CC(=O)Oc1cccc([N-]C(=O)CC=O)c1,3.315
O=S(=O)([N]CF)c1cccc(Br)c1,O=S(=O)([N-]CF)c1cccc(Br)c1,3.798